**Bond lengths and angles, calculated (gas phase, atoms numbered as in the SMILES, hydrogens last)**

O/N=C(\O)C[SiH3]:

{"bond": "O1-N2", "length_angstrom": 1.425}
{"bond": "N2=C3", "length_angstrom": 1.280}
{"bond": "C3-O4", "length_angstrom": 1.344}
{"bond": "C3-C5", "length_angstrom": 1.482}
{"bond": "C5-Si6", "length_angstrom": 1.885}

{"angle": "O1-N2-C3", "value_degrees": 108.3}
{"angle": "N2-C3-O4", "value_degrees": 124.1}
{"angle": "N2-C3-C5", "value_degrees": 120.6}
{"angle": "O4-C3-C5", "value_degrees": 115.3}
{"angle": "C3-C5-Si6", "value_degrees": 112.8}

O/N=C(\S)CC(F)(F)F:

{"bond": "O1-N2", "length_angstrom": 1.396}
{"bond": "N2=C3", "length_angstrom": 1.281}
{"bond": "C3-S4", "length_angstrom": 1.750}
{"bond": "C3-C5", "length_angstrom": 1.500}
{"bond": "C5-C6", "length_angstrom": 1.510}
{"bond": "C6-F7", "length_angstrom": 1.338}
{"bond": "C6-F8", "length_angstrom": 1.337}
{"bond": "C6-F9", "length_angstrom": 1.333}

{"angle": "O1-N2-C3", "value_degrees": 112.4}
{"angle": "N2-C3-S4", "value_degrees": 126.9}
{"angle": "N2-C3-C5", "value_degrees": 115.4}
{"angle": "S4-C3-C5", "value_degrees": 117.6}
{"angle": "C3-C5-C6", "value_degrees": 114.0}
{"angle": "C5-C6-F7", "value_degrees": 110.0}
{"angle": "C5-C6-F8", "value_degrees": 112.2}
{"angle": "C5-C6-F9", "value_degrees": 112.1}
{"angle": "F7-C6-F8", "value_degrees": 107.2}
{"angle": "F7-C6-F9", "value_degrees": 107.6}
{"angle": "F8-C6-F9", "value_degrees": 107.5}